A distorted molecule: calculated positions (Å), relaxed positions (Å), forces (eV/Å, ±0.009) and work on the way back, half of force times distance (eV); atoms in the order of the SMILES, hydrogens last

# CO/C(C[N+](=O)[O-])=N/C[SiH3]

atom x y z x0 y0 z0 Fx Fy Fz work
C1 0.302 -2.112 1.962 0.348 -2.113 1.958 1.244 0.219 0.772 0.027
O2 -0.068 -0.730 1.964 -0.048 -0.741 1.965 -0.287 -0.566 0.133 0.000
C3 -0.186 -0.178 0.748 -0.160 -0.174 0.752 0.539 0.263 0.153 0.008
C4 -0.651 1.248 0.876 -0.621 1.250 0.883 0.097 0.198 -0.395 0.000
N5 -2.134 1.351 0.482 -2.064 1.401 0.490 4.329 6.281 -0.107 0.308
O6 -2.428 2.548 0.152 -2.412 2.516 0.136 -0.433 -2.566 0.309 0.035
O7 -2.786 0.417 0.636 -2.783 0.422 0.576 -3.396 -3.312 0.093 -0.016
N8 0.153 -0.790 -0.308 0.113 -0.800 -0.312 -0.319 -0.102 1.061 0.005
C9 -0.020 -0.155 -1.565 -0.016 -0.132 -1.596 0.316 1.627 -1.002 0.035
Si10 1.720 0.523 -2.192 1.680 0.470 -2.149 -1.424 -1.858 2.272 0.127
H11 0.309 -2.436 3.012 0.361 -2.414 2.999 -0.226 0.191 -0.439 -0.001
H12 1.310 -2.215 1.562 1.332 -2.222 1.510 0.076 0.077 0.047 -0.001
H13 -0.309 -2.727 1.343 -0.365 -2.706 1.391 -0.834 -0.168 -0.306 0.014
H14 -0.061 1.943 0.271 -0.066 1.934 0.251 -0.458 -0.312 -0.259 0.005
H15 -0.562 1.643 1.888 -0.565 1.573 1.918 -0.337 -0.440 0.048 0.017
H16 -0.406 -0.891 -2.237 -0.376 -0.863 -2.320 -0.010 -0.491 -0.679 0.021
H17 -0.788 0.671 -1.610 -0.734 0.695 -1.610 0.735 -0.508 0.237 0.014
H18 2.635 -0.613 -2.255 2.625 -0.661 -2.182 0.258 -0.121 0.015 0.002
H19 2.128 1.469 -1.174 2.161 1.473 -1.175 0.305 0.435 0.251 0.006
H20 1.556 1.076 -3.433 1.591 1.091 -3.485 -0.175 1.150 -2.204 0.063

Sum of the work: 0.669 eV. Energy above the relaxed shape: 0.666 eV